Reaction enthalpies from bond strengths, computed (isolated molecules, 298.15 K, bond dissociation enthalpies in kJ/mol, ±1.9 kJ/mol)

CS(=O)(=O)CCl + OO → CS(=O)(=O)C(O)Cl + O; broken C-H in CS(=O)(=O)CCl 410, O-O in OO 210; formed C-O in CS(=O)(=O)C(O)Cl 398, H-O in O 496; ΔH 620 - 894 = -274 kJ/mol